# Bond strengths of CCCCC(=O)N=[N+]=[N-], calculated (gas phase, 298.15 K, from a machine-learned potential, ±0.5 kcal/mol)

bond: radicals formed | bond dissociation enthalpy (kcal/mol)
- C-H: [CH2]CCCC(=O)N=[N+]=[N-] + hydrogen atom ([H]) | 101.6
- C-H: CC[CH]CC(=O)N=[N+]=[N-] + hydrogen atom ([H]) | 99.6
- C-H: C[CH]CCC(=O)N=[N+]=[N-] + hydrogen atom ([H]) | 98.8
- C-H: CCC[CH]C(=O)N=[N+]=[N-] + hydrogen atom ([H]) | 92.6
- C-C: [CH2]CCC + [N-]=[N+]=N[C]=O | 90.5
- C-C: methyl radical ([CH3]) + [CH2]CCC(=O)N=[N+]=[N-] | 89.9
- C-C: ethyl radical ([CH2]C) + [CH2]CC(=O)N=[N+]=[N-] | 88.9
- C-C: [CH2]CC + [CH2]C(=O)N=[N+]=[N-] | 85.2
- C-N: CCCC[C]=O + [N]=[N+]=[N-] | 78.5